Computed tautomeric equilibria (gas phase, 298.15 K, from a machine-learned potential, ±0.5 kcal/mol)

| tautomer A | tautomer B | ΔH (A to B) (kcal/mol) | ΔG (A to B) (kcal/mol) | B at equilibrium (%) |
| --- | --- | --- | --- | --- |
| NC(=O)C(O)C(=O)OCCO | NC(=O)C(O)=C(O)OCCO | 18.0 | 16.3 | <1 |
| NC(=O)C(O)C(=O)OCCO | NC(O)=C(O)C(=O)OCCO | 13.1 | 12.4 | <1 |
| NC(=O)C(O)C(=O)OCCO | N=C(O)C(O)=C(O)OCCO | 31.5 | 30.4 | <1 |
| NC(=O)C(O)C(=O)OCCO | NC(O)C(=O)C(=O)OCCO | 23.0 | 22.6 | <1 |
| NC(=O)C(O)C(=O)OCCc1ccccc1 | N=C(O)C(=O)C(O)OCCc1ccccc1 | 29.7 | 29.5 | <1 |
| NC(=O)C(O)C(=O)OCCc1ccccc1 | N=C(O)C(O)C(=O)OCCc1ccccc1 | 14.0 | 13.7 | <1 |
| NC(=O)C(O)C(=O)OCCc1ccccc1 | NC(O)=C(O)C(=O)OCCc1ccccc1 | 10.6 | 10.6 | <1 |
| NC(=O)C(O)C(=O)OCCc1ccccc1 | NC(O)C(=O)C(=O)OCCc1ccccc1 | 21.9 | 20.9 | <1 |
| NC(=O)C(O)C(=O)OCCl | NC(O)=C(O)C(=O)OCCl | 10.7 | 10.1 | <1 |
| NC(=O)C(O)C(=O)OCCl | N=C(O)C(O)=C(O)OCCl | 24.7 | 24.9 | <1 |
| NC(=O)C(O)C(=O)OCCl | NC(O)C(=O)C(=O)OCCl | 21.8 | 21.0 | <1 |
| NC(=O)C(O)C(=O)OCCl | N=C(O)C(=O)C(O)OCCl | 26.1 | 25.9 | <1 |
| NC(=O)C(O)C(=O)OCS | NC(=O)C(O)=C(O)OCS | 14.4 | 13.4 | <1 |
| NC(=O)C(O)C(=O)OCS | NC(O)=C(O)C(=O)OCS | 11.3 | 10.8 | <1 |
| NC(=O)C(O)C(=O)OCS | N=C(O)C(O)=C(O)OCS | 31.6 | 31.6 | <1 |
| NC(=O)C(O)C(=O)OCS | NC(O)C(=O)C(=O)OCS | 23.5 | 22.2 | <1 |
| NC(=O)C(O)C(=O)OCc1ccccc1 | N=C(O)C(O)C(=O)OCc1ccccc1 | 13.4 | 13.6 | <1 |
| NC(=O)C(O)C(=O)OCc1ccccc1 | NC(=O)C(=O)C(O)OCc1ccccc1 | 17.7 | 17.2 | <1 |
| NC(=O)C(O)C(=O)OCc1ccccc1 | NC(O)=C(O)C(=O)OCc1ccccc1 | 13.5 | 12.7 | <1 |
| NC(=O)C(O)C(=O)OCc1ccccc1 | N=C(O)C(=O)C(O)OCc1ccccc1 | 30.4 | 30.1 | <1 |
| NC(=O)COC(=O)C(O)C=O | N=C(O)COC(O)C(=O)C=O | 31.2 | 30.7 | <1 |
| NC(=O)COC(=O)C(O)C=O | N=C(O)COC(=O)C(O)=CO | 11.5 | 11.6 | <1 |
| NC(=O)COC(=O)C(O)C=O | NC(O)=COC(=O)C(O)C=O | 24.5 | 24.4 | <1 |
| NC(=O)COC(=O)C(O)C=O | N=C(O)COC(=O)C(=O)CO | 14.7 | 14.1 | <1 |
| NC(=O)COC(=O)C(O)F | N=C(O)COC(O)C(=O)F | 18.9 | 18.7 | <1 |
| NC(=O)COC(=O)C(O)F | NC(=O)COC(O)=C(O)F | 31.0 | 31.1 | <1 |
| NC(=O)COC(=O)C(O)F | NC(=O)COC(O)C(=O)F | 6.8 | 6.1 | <1 |
| NC(=O)COC(=O)C(O)F | NC(O)=COC(O)=C(O)F | 57.8 | 57.5 | <1 |
| NC(=O)COC(=O)C(O)[N+](=O)[O-] | N=C(O)COC(O)=C(O)[N+](=O)[O-] | 28.1 | 28.8 | <1 |
| NC(=O)COC(=O)C(O)[N+](=O)[O-] | NC(=O)COC(O)=C(O)[N+](=O)[O-] | 15.6 | 15.9 | <1 |
| NC(=O)COC(=O)C(O)[N+](=O)[O-] | NC(O)=COC(=O)C(O)[N+](=O)[O-] | 24.2 | 23.9 | <1 |
| NC(=O)COC(=O)C(O)[N+](=O)[O-] | NC(=O)COC(=O)C(O)=[N+]([O-])O | 10.9 | 10.6 | <1 |